## Electron affinities of radicals (calculated, isolated molecules, 298.15 K, machine-learned potential, ±0.4 kcal/mol)

radical	anion	electron affinity (kcal/mol)
[O]c1ccc(Br)s1	[O-]c1ccc(Br)s1	53.0